**Computed tautomers (gas phase, 298.15 K, from a machine-learned potential, ±0.03 eV)**

tautomer A	tautomer B	ΔH (A to B) (eV)	ΔG (A to B) (eV)
N#CCN=C(O)c1cccc(C#N)c1	N#CCNC(=O)c1cccc(C#N)c1	-0.520	-0.533
C=NOC(O)=CC(C)(C)C	C=NOC(=O)CC(C)(C)C	-1.011	-1.022
C#CNCC1=C(C(OC(F)F)OC(F)(F)F)C=CC(=O)C1	C#CNCc1cc(O)ccc1C(OC(F)F)OC(F)(F)F	-0.821	-0.774